## Computed conformers (isolated molecules, atoms numbered as in the SMILES, hydrogens last, from a machine-learned potential, ±0.1 kcal/mol)

### CC(=O)OCSCN

conformer: shape, ΔE (kcal/mol)
- 1: C1-C2-O4-C5 177°; C2-O4-C5-S6 -88°; O4-C5-S6-C7 101°; C5-S6-C7-N8 -88°; S6-C7-N8-H16 66°; hydrogen bond N8-H···O3 2.10 Å, 0.00
- 2: C1-C2-O4-C5 -178°; C2-O4-C5-S6 89°; O4-C5-S6-C7 -88°; C5-S6-C7-N8 -48°; S6-C7-N8-H16 103°; hydrogen bond N8-H···O3 2.27 Å, 1.47
- 3: C1-C2-O4-C5 -180°; C2-O4-C5-S6 175°; O4-C5-S6-C7 73°; C5-S6-C7-N8 62°; S6-C7-N8-H16 68°, 2.61
- 4: C1-C2-O4-C5 180°; C2-O4-C5-S6 176°; O4-C5-S6-C7 71°; C5-S6-C7-N8 175°; S6-C7-N8-H16 -58°, 2.95
- 5: C1-C2-O4-C5 177°; C2-O4-C5-S6 -169°; O4-C5-S6-C7 91°; C5-S6-C7-N8 -55°; S6-C7-N8-H16 -59°, 4.07

### CC(=O)OCSCS(C)(=O)=O

- 1: C1-C2-O4-C5 180°; C2-O4-C5-S6 -79°; O4-C5-S6-C7 107°; C5-S6-C7-S8 77°; S6-C7-S8-C9 61°, 0.00
- 2: C1-C2-O4-C5 -178°; C2-O4-C5-S6 81°; O4-C5-S6-C7 73°; C5-S6-C7-S8 79°; S6-C7-S8-C9 60°, 0.30
- 3: C1-C2-O4-C5 178°; C2-O4-C5-S6 171°; O4-C5-S6-C7 64°; C5-S6-C7-S8 77°; S6-C7-S8-C9 60°, 1.84
- 4: C1-C2-O4-C5 170°; C2-O4-C5-S6 -156°; O4-C5-S6-C7 88°; C5-S6-C7-S8 -64°; S6-C7-S8-C9 -44°, 2.33

### CC(=O)OCSC[N+](=O)[O-]

- 1: C1-C2-O4-C5 -179°; C2-O4-C5-S6 80°; O4-C5-S6-C7 -105°; C5-S6-C7-N8 -81°; S6-C7-N8-O9 56°, 0.00
- 2: C1-C2-O4-C5 179°; C2-O4-C5-S6 80°; O4-C5-S6-C7 -105°; C5-S6-C7-N8 -82°; S6-C7-N8-O9 -126°, 0.02
- 3: C1-C2-O4-C5 -176°; C2-O4-C5-S6 91°; O4-C5-S6-C7 -81°; C5-S6-C7-N8 90°; S6-C7-N8-O9 -14°, 0.17

### CC(=O)OCSCc1ccc(C)cc1

- 1: C1-C2-O4-C5 173°; C2-O4-C5-S6 -106°; O4-C5-S6-C7 71°; C5-S6-C7-C8 -79°; S6-C7-C8-C9 -41°, 0.00
- 2: C1-C2-O4-C5 176°; C2-O4-C5-S6 -85°; O4-C5-S6-C7 -69°; C5-S6-C7-C8 -59°; S6-C7-C8-C9 -70°, 0.20
- 3: C1-C2-O4-C5 179°; C2-O4-C5-S6 177°; O4-C5-S6-C7 65°; C5-S6-C7-C8 55°; S6-C7-C8-C9 -107°, 0.94
- 4: C1-C2-O4-C5 -178°; C2-O4-C5-S6 -177°; O4-C5-S6-C7 -65°; C5-S6-C7-C8 -54°; S6-C7-C8-C9 -70°, 0.94
- 5: C1-C2-O4-C5 -178°; C2-O4-C5-S6 -171°; O4-C5-S6-C7 -66°; C5-S6-C7-C8 -56°; S6-C7-C8-C9 -73°, 1.02

### CC(=O)OCSCc1ccc(F)cc1

- 1: C1-C2-O4-C5 174°; C2-O4-C5-S6 -105°; O4-C5-S6-C7 71°; C5-S6-C7-C8 -80°; S6-C7-C8-C9 140°, 0.00
- 2: C1-C2-O4-C5 178°; C2-O4-C5-S6 175°; O4-C5-S6-C7 65°; C5-S6-C7-C8 57°; S6-C7-C8-C9 -106°, 1.10
- 3: C1-C2-O4-C5 179°; C2-O4-C5-S6 -179°; O4-C5-S6-C7 -65°; C5-S6-C7-C8 -56°; S6-C7-C8-C9 103°, 1.12
- 4: C1-C2-O4-C5 178°; C2-O4-C5-S6 173°; O4-C5-S6-C7 66°; C5-S6-C7-C8 56°; S6-C7-C8-C9 -111°, 1.13
- 5: C1-C2-O4-C5 -177°; C2-O4-C5-S6 -173°; O4-C5-S6-C7 -65°; C5-S6-C7-C8 -54°; S6-C7-C8-C9 107°, 1.14

### CC(=O)OCSCc1ccncc1

- 1: C1-C2-O4-C5 -179°; C2-O4-C5-S6 84°; O4-C5-S6-C7 -99°; C5-S6-C7-C8 -60°; S6-C7-C8-C9 112°, 0.00
- 2: C1-C2-O4-C5 175°; C2-O4-C5-S6 -105°; O4-C5-S6-C7 71°; C5-S6-C7-C8 -79°; S6-C7-C8-C9 144°, 0.17
- 3: C1-C2-O4-C5 -175°; C2-O4-C5-S6 106°; O4-C5-S6-C7 -70°; C5-S6-C7-C8 79°; S6-C7-C8-C9 -141°, 0.19
- 4: C1-C2-O4-C5 179°; C2-O4-C5-S6 173°; O4-C5-S6-C7 64°; C5-S6-C7-C8 58°; S6-C7-C8-C9 -107°, 1.71
- 5: C1-C2-O4-C5 -178°; C2-O4-C5-S6 -169°; O4-C5-S6-C7 -63°; C5-S6-C7-C8 -57°; S6-C7-C8-C9 -69°, 1.74